## Electron affinities of radicals, computed (gas phase, 298.15 K, ±0.5 kcal/mol)

radical: anion; electron affinity (kcal/mol)
[NH]CN1CCC(Cl)C1: [NH-]CN1CCC(Cl)C1; 30.3
COc1ccc(BCB([O])O)cc1: COc1ccc(BCB([O-])O)cc1; 73.2
C=CS(=O)(=O)[CH]CCCl: C=CS(=O)(=O)[CH-]CCCl; 58.5
CP(C)(=O)c1cccc([O])c1: CP(C)(=O)c1cccc([O-])c1; 62.1
[C]#Cc1ccc2cccnc2c1: [C-]#Cc1ccc2cccnc2c1; 77.8
[CH2]C(=O)Oc1cccc(C(=O)NCC(C)(C)C)c1: [CH2-]C(=O)Oc1cccc(C(=O)NCC(C)(C)C)c1; 56.8
CC(=O)Oc1cccc(C(=O)[N]CC(C)(C)C)c1: CC(=O)Oc1cccc(C(=O)[N-]CC(C)(C)C)c1; 71.9
C=CC1C=C[N]C=C1: C=CC1C=C[N-]C=C1; 34.6
CCC1[CH]C(=O)N(N(C)C)C1: CCC1[CH-]C(=O)N(N(C)C)C1; 38.1